**Computed reaction enthalpies from bond strengths (isolated molecules, 298.15 K, bond dissociation enthalpies in kJ/mol, ±2 kJ/mol)**

OCN1CCC(F)CC1 + chlorine (ClCl) -> OCCl + FC1CCN(Cl)CC1
Broken: C-N in OCN1CCC(F)CC1 345, Cl-Cl in chlorine (ClCl) 242
Formed: C-Cl in OCCl 348, N-Cl in FC1CCN(Cl)CC1 247
ΔH = 587 - 595 = -8 kJ/mol

C=Cc1ccc(S(C)(=O)=O)cc1Cl + chlorine (ClCl) -> CS(=O)(=O)c1ccc(Cl)c(Cl)c1 + vinyl chloride (C=CCl)
Broken: C-C in C=Cc1ccc(S(C)(=O)=O)cc1Cl 492, Cl-Cl in chlorine (ClCl) 242
Formed: C-Cl in CS(=O)(=O)c1ccc(Cl)c(Cl)c1 403, C-Cl in vinyl chloride (C=CCl) 396
ΔH = 734 - 799 = -65 kJ/mol